**Vibrations (computed, isolated molecules, harmonic)**

C=C(C)C(Cc1ccc(OC)cc1)(OC)OC, C14H20O3:

Vibrational wavenumbers, cm⁻¹: 26, 39, 68, 75, 96, 117, 140, 150, 164, 173, 178, 187, 226, 257, 266, 276, 308, 344, 363, 389, 398, 424, 460, 467, 489, 529, 557, 561, 641, 657, 706, 733, 763, 771, 823, 840, 854, 878, 939, 944, 954, 974, 998, 1024, 1032, 1056, 1074, 1084, 1099, 1130, 1141, 1169, 1183, 1186, 1190, 1200, 1212, 1224, 1228, 1236, 1250, 1288, 1325, 1336, 1357, 1362, 1412, 1443, 1453, 1468, 1476, 1480, 1483, 1490, 1496, 1504, 1506, 1512, 1518, 1520, 1531, 1557, 1628, 1665, 1705, 3019, 3022, 3028, 3037, 3063, 3086, 3094, 3095, 3100, 3111, 3130, 3138, 3144, 3153, 3156, 3168, 3201, 3204, 3219, 3256
Zero-point energy: 198.5 kcal/mol
Entropy at 298.15 K (vibrations below 60 cm^-1 counted as 60): 567.0 J/(mol K)
Rotational constants (GHz): 0.990, 0.252, 0.236

Cc1ccc(C2=CCC[C@@H]2C(N)=O)cc1, C13H15NO:

Vibrational wavenumbers, cm⁻¹: 25, 38, 46, 59, 102, 130, 170, 205, 253, 298, 315, 322, 360, 381, 411, 444, 505, 524, 579, 600, 625, 648, 685, 722, 766, 804, 815, 835, 844, 856, 888, 904, 938, 968, 987, 991, 1005, 1016, 1040, 1056, 1065, 1076, 1106, 1138, 1176, 1211, 1212, 1244, 1262, 1279, 1306, 1320, 1323, 1342, 1344, 1362, 1378, 1418, 1443, 1490, 1494, 1502, 1507, 1556, 1613, 1618, 1662, 1668, 1761, 3026, 3039, 3066, 3082, 3096, 3103, 3122, 3128, 3168, 3175, 3188, 3192, 3195, 3589, 3724
Zero-point energy: 158.6 kcal/mol
Entropy at 298.15 K (vibrations below 60 cm^-1 counted as 60): 497.4 J/(mol K)
Rotational constants (GHz): 1.194, 0.368, 0.307

O=C(/C=C(\O)C1CCC1)C[N+](=O)[O-], C8H11NO4:

Vibrational wavenumbers, cm⁻¹: 16, 30, 50, 79, 119, 120, 125, 216, 276, 308, 324, 413, 462, 496, 592, 595, 666, 714, 725, 775, 777, 803, 820, 909, 935, 945, 945, 958, 966, 978, 1003, 1045, 1049, 1135, 1205, 1214, 1219, 1249, 1254, 1258, 1264, 1285, 1286, 1330, 1375, 1402, 1414, 1450, 1483, 1488, 1493, 1519, 1612, 1644, 1678, 3073, 3078, 3081, 3097, 3114, 3128, 3141, 3150, 3188, 3216, 3236
Zero-point energy: 120.1 kcal/mol
Entropy at 298.15 K (vibrations below 60 cm^-1 counted as 60): 471.5 J/(mol K)
Rotational constants (GHz): 1.554, 0.381, 0.338